**Computed vibrations (gas phase, harmonic)**

CC(=O)C[C@H]1O[C@H]1c1ccncc1, C10H11NO2

Vibrational wavenumbers, cm⁻¹: 19, 33, 39, 103, 109, 128, 212, 244, 336, 375, 384, 404, 455, 479, 550, 586, 644, 675, 754, 793, 819, 839, 850, 892, 898, 917, 969, 984, 1006, 1007, 1041, 1059, 1088, 1104, 1115, 1154, 1194, 1223, 1238, 1243, 1259, 1295, 1352, 1357, 1398, 1407, 1441, 1458, 1474, 1486, 1494, 1534, 1607, 1650, 1770, 3043, 3048, 3092, 3115, 3136, 3159, 3165, 3173, 3175, 3196, 3210
Zero-point energy: 505 kJ/mol
Entropy at 298.15 K (vibrations below 60 cm^-1 counted as 60): 458.2 J/(mol K)
Rotational constants (GHz): 1.133, 0.632, 0.507

CC(=O)C[C@H]1O[C@@H]1c1ccncc1, C10H11NO2

Vibrational wavenumbers, cm⁻¹: 37, 60, 63, 84, 136, 150, 161, 252, 318, 372, 377, 384, 455, 515, 554, 615, 669, 675, 753, 775, 813, 829, 875, 890, 891, 934, 983, 1005, 1007, 1018, 1027, 1053, 1088, 1102, 1125, 1140, 1200, 1233, 1244, 1254, 1268, 1293, 1326, 1356, 1386, 1401, 1440, 1469, 1482, 1485, 1490, 1534, 1613, 1651, 1773, 3042, 3055, 3112, 3115, 3125, 3158, 3167, 3173, 3175, 3193, 3206
Zero-point energy: 506 kJ/mol
Entropy at 298.15 K (vibrations below 60 cm^-1 counted as 60): 459.0 J/(mol K)
Rotational constants (GHz): 2.408, 0.379, 0.351

CSC[C@H](OC(C)=O)C1CC1, C8H14O2S

Vibrational wavenumbers, cm⁻¹: 49, 59, 64, 86, 94, 122, 139, 175, 202, 223, 296, 311, 356, 400, 494, 506, 600, 639, 722, 780, 786, 822, 838, 886, 927, 949, 970, 984, 1001, 1022, 1051, 1066, 1070, 1080, 1104, 1136, 1183, 1203, 1224, 1237, 1275, 1290, 1340, 1360, 1379, 1410, 1443, 1456, 1476, 1476, 1480, 1488, 1502, 1520, 1791, 3040, 3047, 3066, 3087, 3108, 3133, 3142, 3144, 3147, 3149, 3165, 3182, 3232, 3245
Zero-point energy: 553 kJ/mol
Entropy at 298.15 K (vibrations below 60 cm^-1 counted as 60): 480.9 J/(mol K)
Rotational constants (GHz): 1.048, 0.783, 0.549

C=C[C@H](OC/C=C/N)c1cccs1, C10H13NOS

Vibrational wavenumbers, cm⁻¹: 25, 37, 62, 83, 92, 149, 179, 191, 219, 268, 322, 342, 370, 408, 471, 523, 546, 563, 607, 626, 637, 665, 713, 736, 784, 823, 846, 875, 913, 930, 948, 969, 977, 1003, 1019, 1057, 1062, 1084, 1098, 1138, 1162, 1199, 1237, 1241, 1300, 1316, 1329, 1333, 1357, 1370, 1400, 1416, 1446, 1478, 1500, 1575, 1657, 1693, 1732, 2992, 3017, 3100, 3149, 3157, 3164, 3171, 3202, 3222, 3252, 3257, 3570, 3677
Zero-point energy: 556 kJ/mol
Entropy at 298.15 K (vibrations below 60 cm^-1 counted as 60): 487.2 J/(mol K)
Rotational constants (GHz): 0.848, 0.542, 0.393

CC(=O)N[C@H]1CO[C@H](C(N)=O)[C@@H]2SCNC[C@H]21, C10H17N3O3S

Vibrational wavenumbers, cm⁻¹: 39, 45, 56, 64, 71, 83, 125, 154, 168, 212, 246, 260, 318, 320, 350, 351, 357, 372, 412, 449, 478, 491, 500, 539, 564, 601, 615, 650, 660, 684, 702, 736, 793, 838, 868, 892, 896, 930, 936, 983, 991, 1025, 1032, 1051, 1060, 1087, 1095, 1112, 1126, 1158, 1175, 1191, 1195, 1251, 1257, 1278, 1290, 1301, 1305, 1313, 1336, 1352, 1363, 1369, 1394, 1402, 1405, 1408, 1418, 1469, 1480, 1486, 1495, 1503, 1506, 1542, 1620, 1745, 1778, 3002, 3023, 3039, 3048, 3050, 3056, 3070, 3083, 3105, 3118, 3124, 3143, 3145, 3521, 3596, 3640, 3732
Zero-point energy: 746 kJ/mol
Entropy at 298.15 K (vibrations below 60 cm^-1 counted as 60): 551.7 J/(mol K)
Rotational constants (GHz): 0.581, 0.357, 0.255